**Computed bond strengths (isolated molecules, 298.15 K, ±1.8 kJ/mol)**

CCC(C)CCO

| bond | radicals formed | bond dissociation enthalpy (kJ/mol) |
| --- | --- | --- |
| O-H | CCC(C)CC[O] + [H] | 437.0 |
| C-H | [CH2]C(CC)CCO + [H] | 422.9 |
| C-H | [CH2]CC(C)CCO + [H] | 421.0 |
| C-H | CCC(C)[CH]CO + [H] | 412.1 |
| C-H | C[CH]C(C)CCO + [H] | 412.1 |
| C-H | CC[C](C)CCO + [H] | 402.0 |
| C-H | CCC(C)C[CH]O + [H] | 394.8 |
| C-O | [CH2]CC(C)CC + [OH] | 392.2 |
| C-C | [CH3] + [CH2]C(C)CCO | 370.4 |
| C-C | CC[CH]CCO + [CH3] | 364.8 |
| C-C | C[CH]CC + [CH2]CO | 363.3 |
| C-C | [CH2]C + C[CH]CCO | 359.7 |
| C-C | [CH2]C(C)CC + [CH2]O | 358.6 |

CCC(C)CF

| bond | radicals formed | bond dissociation enthalpy (kJ/mol) |
| --- | --- | --- |
| C-F | [CH2]C(C)CC + [F] | 474.2 |
| C-H | [CH2]C(CC)CF + [H] | 428.5 |
| C-H | [CH2]CC(C)CF + [H] | 422.2 |
| C-H | CCC(C)[CH]F + [H] | 417.5 |
| C-H | C[CH]C(C)CF + [H] | 413.7 |
| C-H | CC[C](C)CF + [H] | 406.8 |
| C-C | C[CH]CC + [CH2]F | 377.8 |
| C-C | [CH3] + [CH2]C(C)CF | 373.6 |
| C-C | CC[CH]CF + [CH3] | 372.1 |
| C-C | [CH2]C + C[CH]CF | 366.8 |